Calculated positions (Å), relaxed molecules. Atoms in no particular order

{"atoms": ["H", "C", "O", "H", "C", "O", "O", "H", "H", "H", "H", "C", "C", "N", "H", "O", "H", "N", "C", "C", "C", "C", "C", "H", "H", "C", "C", "H", "H"],
 "positions": [[1.415, -2.177, 0.023], [-0.334, 1.257, -2.337], [-2.017, 2.089, -4.287], [1.186, 1.174, 3.623], [0.394, -0.565, -0.926], [2.742, 0.477, 2.663], [-2.902, 0.125, -4.507], [0.788, -1.711, 2.268], [-1.333, -0.605, 1.635], [-0.609, -2.439, -1.234], [-0.485, 0.9, 1.292], [-1.371, -0.929, -2.542], [-0.467, 0.003, 1.913], [2.465, -0.374, 0.487], [-0.276, 2.281, -2.668], [0.273, 1.471, 3.73], [-2.094, -1.563, -3.03], [-2.124, 0.911, -3.987], [0.49, 0.765, -1.335], [0.791, -0.804, 1.66], [1.241, -1.112, 0.185], [2.148, -0.096, 1.782], [-0.538, -1.403, -1.54], [-0.46, -0.448, 4.023], [3.329, -0.269, -0.021], [-1.252, 0.399, -2.922], [-0.599, 0.423, 3.373], [1.212, 1.419, -0.866], [-1.606, 0.801, 3.546]]}

Bonds of each atom but hydrogen, with their lengths:
C2: H15 1.078, C19 1.387, C26 1.386
O3: N18 1.220
C5: C19 1.395, C21 1.500, C23 1.396
O6: C22 1.207
O7: N18 1.222
C12: H17 1.078, C23 1.387, C26 1.386
C13: H9 1.094, H11 1.091, C20 1.516, C27 1.525
N14: C21 1.461, C22 1.362, H25 1.008
O16: H4 0.966, C27 1.409
N18: O3 1.220, O7 1.222, C26 1.469
C19: C2 1.387, C5 1.395, H28 1.081
C20: H8 1.092, C13 1.516, C21 1.573, C22 1.535
C21: H1 1.091, C5 1.500, N14 1.461, C20 1.573
C22: O6 1.207, N14 1.362, C20 1.535
C23: C5 1.396, H10 1.083, C12 1.387
C26: C2 1.386, C12 1.386, N18 1.469
C27: C13 1.525, O16 1.409, H24 1.096, H29 1.089

Double bonds: O3=N18, O6=C22
Aromatic bonds: C2:C19, C2:C26, C5:C19, C5:C23, C12:C23, C12:C26

C21 [C@H]: H1, C5, C20 anticlockwise seen from N14

SMILES: O=C1N[C@H](c2ccc([N+](=O)[O-])cc2)[C@@H]1CCO

Atoms in the order of the SMILES: O6, C22, N14, C21, C5, C23, C12, C26, N18, O3, O7, C2, C19, C20, C13, C27, O16


{"atoms": ["H", "H", "H", "C", "H", "C", "C", "H", "C", "C", "H", "H", "C", "C", "H", "H", "O", "H", "C", "H", "F", "H", "C", "C", "C", "H", "C", "C", "H", "H", "C", "C"],
 "positions": [[-0.558, 2.359, -1.883], [0.975, 1.971, 0.157], [-1.342, 0.204, -0.919], [0.7, -0.501, -0.926], [0.77, 1.496, -2.704], [1.103, -1.798, 1.156], [0.335, 1.758, 1.003], [0.027, 3.843, 1.484], [-0.502, 0.11, -1.606], [-0.753, 0.186, 2.457], [-1.757, -1.224, -2.932], [-1.912, 1.051, 4.062], [-0.269, 1.437, -2.381], [-1.175, 0.895, -3.505], [-0.06, -0.986, -3.425], [1.033, -1.855, 2.238], [1.663, -0.853, -1.582], [-0.998, -0.833, 2.724], [-0.183, 2.815, 1.74], [1.743, -2.967, -0.57], [-1.488, 3.543, 3.55], [2.005, -4.04, 2.297], [-1.276, 1.23, 3.209], [-0.925, -0.524, -2.953], [0.654, -0.671, 0.561], [-2.209, 1.202, -3.361], [1.656, -2.97, 0.506], [-0.98, 2.528, 2.833], [-0.882, 1.097, -4.532], [2.476, -4.907, 0.733], [0.064, 0.431, 1.35], [2.067, -4.032, 1.216]]}

Bonds of each atom but hydrogen, with their lengths:
C4: C9 1.510, O17 1.217, C25 1.497
C6: H16 1.086, C25 1.351, C27 1.450
C7: H2 1.082, C19 1.389, C31 1.398
C9: H3 1.089, C4 1.510, C13 1.554, C24 1.548
C10: H18 1.082, C23 1.389, C31 1.397
C13: H1 1.087, H5 1.090, C9 1.554, C14 1.542
C14: C13 1.542, C24 1.543, H26 1.088, H29 1.087
O17: C4 1.217
C19: C7 1.389, H8 1.080, C28 1.383
F21: C28 1.343
C23: C10 1.389, H12 1.079, C28 1.383
C24: C9 1.548, H11 1.088, C14 1.543, H15 1.088
C25: C4 1.497, C6 1.351, C31 1.478
C27: C6 1.450, H20 1.080, C32 1.342
C28: C19 1.383, F21 1.343, C23 1.383
C31: C7 1.398, C10 1.397, C25 1.478
C32: H22 1.083, C27 1.342, H30 1.080

Double bonds: C4=O17, C6=C25, C27=C32
Aromatic bonds: C7:C19, C7:C31, C10:C23, C10:C31, C19:C28, C23:C28

C6=C25 Z: C27 and C4 on the same side

SMILES: C=C/C=C(\C(=O)C1CCC1)c1ccc(F)cc1

Atoms in the order of the SMILES: C32, C27, C6, C25, C4, O17, C9, C13, C14, C24, C31, C10, C23, C28, F21, C19, C7